## Computed electron affinities of radicals (gas phase, 298.15 K, machine-learned potential, ±2 kJ/mol)

{"radical": "[CH2]S(=O)(=O)C1CC(N)OC1=O", "anion": "[CH2-]S(=O)(=O)C1CC(N)OC1=O", "electron_affinity_kj_per_mol": 262}
{"radical": "CS(=O)(=O)[C]1CC(N)OC1=O", "anion": "CS(=O)(=O)[C-]1CC(N)OC1=O", "electron_affinity_kj_per_mol": 292}
{"radical": "CC(C)C1[CH]C(=O)N(Br)C1", "anion": "CC(C)C1[CH-]C(=O)N(Br)C1", "electron_affinity_kj_per_mol": 196}
{"radical": "O=C([N]c1ccccn1)c1nccs1", "anion": "O=C([N-]c1ccccn1)c1nccs1", "electron_affinity_kj_per_mol": 334}
{"radical": "[CH2]C(=O)c1nc(CC)co1", "anion": "[CH2-]C(=O)c1nc(CC)co1", "electron_affinity_kj_per_mol": 209}
{"radical": "C[Si](C)(C)[N]C(=O)NCO", "anion": "C[Si](C)(C)[N-]C(=O)NCO", "electron_affinity_kj_per_mol": 311}
{"radical": "C[Si](C)(C)NC(=O)[N]CO", "anion": "C[Si](C)(C)NC(=O)[N-]CO", "electron_affinity_kj_per_mol": 282}
{"radical": "C[Si](C)(C)NC(=O)NC[O]", "anion": "C[Si](C)(C)NC(=O)NC[O-]", "electron_affinity_kj_per_mol": 285}